**Geometry of C#Cc1ccc2cccc(CN)c2c1, C13H11N (calculated, gas phase, Å, at the energy minimum)**

Rotational constants (GHz): 1.067, 0.564, 0.381

25
C#Cc1ccc2cccc(CN)c2c1
H -0.136 2.815 -2.226
H 0.020 -5.503 1.504
C 0.108 -4.447 1.432
C 0.501 3.019 -0.173
C 0.894 0.276 2.300
N -2.023 -0.219 -2.391
H -2.603 0.599 -2.254
C -0.619 0.190 -2.469
C 0.765 2.371 1.003
H 0.618 4.091 -0.244
C 0.210 -3.248 1.345
H 1.092 2.920 1.877
C 0.616 0.966 1.094
C 0.337 -1.826 1.253
C 0.186 0.231 -0.043
H -0.249 -1.763 -0.783
C 0.070 2.289 -1.302
H -0.019 -0.699 -2.663
C 0.758 -1.082 2.385
H 0.972 -1.606 3.306
H -0.510 0.833 -3.341
H -2.173 -0.805 -1.579
C -0.097 0.926 -1.260
H 1.222 0.845 3.160
C 0.059 -1.175 0.069